Reaction enthalpies from bond strengths (computed, gas phase, 298.15 K, bond dissociation enthalpies in kJ/mol, ±1.9 kJ/mol)

C#CCC(=N)O + hydrogen peroxide (OO) -> C#CCC(O)=NO + water (O)
Broken: N-H in C#CCC(=N)O 425.6, O-O in hydrogen peroxide (OO) 209.5
Formed: N-O in C#CCC(O)=NO 282.3, H-O in water (O) 496.4
ΔH = 635.1 - 778.7 = -143.6 kJ/mol

C#CCC(=N)S + water (O) -> hydroxyacetylene (C#CO) + CC(=N)S
Broken: C-C in C#CCC(=N)S 490.3, O-H in water (O) 496.4
Formed: C-O in hydroxyacetylene (C#CO) 512.3, C-H in CC(=N)S 396.9
ΔH = 986.7 - 909.2 = 77.5 kJ/mol